**Calculated enthalpies of homolysis (isolated molecules, 298.15 K, some bonds left out, machine-learned potential, ±0.5 kcal/mol)**

**CC(C)C1CCC(N)CC1**

bond: radicals formed | enthalpy of homolysis (kcal/mol)
C-H: [CH2]C(C)C1CCC(N)CC1 + hydrogen atom, [H] | 101.3
N-H: CC(C)C1CCC([NH])CC1 + hydrogen atom, [H] | 100.7
C-H: CC(C)C1C[CH]C(N)CC1 + hydrogen atom, [H] | 99.6
C-H: CC(C)C1[CH]CC(N)CC1 + hydrogen atom, [H] | 98.7
C-H: CC(C)[C]1CCC(N)CC1 + hydrogen atom, [H] | 97.2
C-H: C[C](C)C1CCC(N)CC1 + hydrogen atom, [H] | 96.4
C-H: CC(C)C1CC[C](N)CC1 + hydrogen atom, [H] | 91.3
C-C: methyl radical, [CH3] + C[CH]C1CCC(N)CC1 | 87.0
C-N: CC(C)C1CC[CH]CC1 + amino radical, [NH2] | 86.9
C-C: isopropyl radical, C[CH]C + NC1CC[CH]CC1 | 85.6

**CC(C)C1CCC(S(C)(=O)=O)CC1**

C-H: [CH2]S(=O)(=O)C1CCC(C(C)C)CC1 + hydrogen atom, [H] | 104.3
C-H: [CH2]C(C)C1CCC(S(C)(=O)=O)CC1 + hydrogen atom, [H] | 101.4
C-H: CC(C)C1[CH]CC(S(C)(=O)=O)CC1 + hydrogen atom, [H] | 98.8
C-H: CC(C)C1C[CH]C(S(C)(=O)=O)CC1 + hydrogen atom, [H] | 98.1
C-H: CC(C)C1CC[C](S(C)(=O)=O)CC1 + hydrogen atom, [H] | 97.8
C-H: CC(C)[C]1CCC(S(C)(=O)=O)CC1 + hydrogen atom, [H] | 97.3
C-H: C[C](C)C1CCC(S(C)(=O)=O)CC1 + hydrogen atom, [H] | 96.5
C-C: methyl radical, [CH3] + C[CH]C1CCC(S(C)(=O)=O)CC1 | 87.1
C-C: isopropyl radical, C[CH]C + CS(=O)(=O)C1CC[CH]CC1 | 85.9
C-S: CC(C)C1CC[CH]CC1 + C[S](=O)=O | 72.7
C-S: CC(C)C1CCC([S](=O)=O)CC1 + methyl radical, [CH3] | 70.9

**CC(C)C1CCC([N+](=O)[O-])CC1**

C-H: [CH2]C(C)C1CCC([N+](=O)[O-])CC1 + hydrogen atom, [H] | 101.4
C-H: CC(C)C1C[CH]C([N+](=O)[O-])CC1 + hydrogen atom, [H] | 99.4
C-H: CC(C)C1[CH]CC([N+](=O)[O-])CC1 + hydrogen atom, [H] | 98.8
C-H: CC(C)[C]1CCC([N+](=O)[O-])CC1 + hydrogen atom, [H] | 97.3
C-H: C[C](C)C1CCC([N+](=O)[O-])CC1 + hydrogen atom, [H] | 96.5
C-C: methyl radical, [CH3] + C[CH]C1CCC([N+](=O)[O-])CC1 | 87.1
C-C: isopropyl radical, C[CH]C + O=[N+]([O-])C1CC[CH]CC1 | 86.0
C-N: CC(C)C1CC[CH]CC1 + O=[N+][O-] | 63.5

**CC(C)C1CCC(c2ccccc2)CC1**

C-H: CC(C)C1CCC(c2cc[c]cc2)CC1 + hydrogen atom, [H] | 112.8
C-H: CC(C)C1CCC(c2c[c]ccc2)CC1 + hydrogen atom, [H] | 112.3
C-H: CC(C)C1CCC(c2[c]cccc2)CC1 + hydrogen atom, [H] | 111.8
C-C: CC(C)C1CC[CH]CC1 + phenyl radical, [c]1ccccc1 | 102.1
C-H: [CH2]C(C)C1CCC(c2ccccc2)CC1 + hydrogen atom, [H] | 101.2
C-H: CC(C)C1C[CH]C(c2ccccc2)CC1 + hydrogen atom, [H] | 98.7
C-H: CC(C)C1[CH]CC(c2ccccc2)CC1 + hydrogen atom, [H] | 98.5
C-H: CC(C)[C]1CCC(c2ccccc2)CC1 + hydrogen atom, [H] | 96.9
C-H: C[C](C)C1CCC(c2ccccc2)CC1 + hydrogen atom, [H] | 96.3
C-H: CC(C)C1CC[C](c2ccccc2)CC1 + hydrogen atom, [H] | 88.6
C-C: methyl radical, [CH3] + C[CH]C1CCC(c2ccccc2)CC1 | 86.9
C-C: isopropyl radical, C[CH]C + [CH]1CCC(c2ccccc2)CC1 | 85.6

**CC1CCC(C#N)CC1**

C-C: CC1CC[CH]CC1 + [C]#N | 120.8
C-H: [CH2]C1CCC(C#N)CC1 + hydrogen atom, [H] | 102.0
C-H: CC1C[CH]C(C#N)CC1 + hydrogen atom, [H] | 100.4
C-H: CC1[CH]CC(C#N)CC1 + hydrogen atom, [H] | 99.5
C-H: C[C]1CCC(C#N)CC1 + hydrogen atom, [H] | 97.4
C-H: CC1CC[C](C#N)CC1 + hydrogen atom, [H] | 90.6
C-C: methyl radical, [CH3] + N#CC1CC[CH]CC1 | 89.5

**CC1CCC(C(C)C)CC1**

C-H: [CH2]C1CCC(C(C)C)CC1 + hydrogen atom, [H] | 101.7
C-H: [CH2]C(C)C1CCC(C)CC1 + hydrogen atom, [H] | 101.2
C-H: CC1[CH]CC(C(C)C)CC1 + hydrogen atom, [H] | 99.0
C-H: CC1C[CH]C(C(C)C)CC1 + hydrogen atom, [H] | 98.6
C-H: C[C]1CCC(C(C)C)CC1 + hydrogen atom, [H] | 97.3
C-H: CC1CC[C](C(C)C)CC1 + hydrogen atom, [H] | 96.9
C-H: C[C](C)C1CCC(C)CC1 + hydrogen atom, [H] | 96.4
C-C: methyl radical, [CH3] + CC(C)C1CC[CH]CC1 | 89.4
C-C: C[CH]C1CCC(C)CC1 + methyl radical, [CH3] | 86.9
C-C: CC1CC[CH]CC1 + isopropyl radical, C[CH]C | 85.5

**CC1CCC(CN)CC1**

C-H: [CH2]C1CCC(CN)CC1 + hydrogen atom, [H] | 102.0
C-H: CC1[CH]CC(CN)CC1 + hydrogen atom, [H] | 99.2
C-H: CC1C[CH]C(CN)CC1 + hydrogen atom, [H] | 99.1
N-H: CC1CCC(C[NH])CC1 + hydrogen atom, [H] | 99.1
C-H: CC1CC[C](CN)CC1 + hydrogen atom, [H] | 97.6
C-H: C[C]1CCC(CN)CC1 + hydrogen atom, [H] | 97.3
C-H: CC1CCC([CH]N)CC1 + hydrogen atom, [H] | 92.2
C-C: methyl radical, [CH3] + NCC1CC[CH]CC1 | 89.4
C-N: [CH2]C1CCC(C)CC1 + amino radical, [NH2] | 85.4
C-C: CC1CC[CH]CC1 + [CH2]N | 81.5

**CC1CCC(F)CC1**

C-F: CC1CC[CH]CC1 + fluorine atom, [F] | 115.5
C-H: [CH2]C1CCC(F)CC1 + hydrogen atom, [H] | 101.9
C-H: CC1C[CH]C(F)CC1 + hydrogen atom, [H] | 100.0
C-H: CC1[CH]CC(F)CC1 + hydrogen atom, [H] | 99.3
C-H: CC1CC[C](F)CC1 + hydrogen atom, [H] | 98.3
C-H: C[C]1CCC(F)CC1 + hydrogen atom, [H] | 97.4
C-C: methyl radical, [CH3] + FC1CC[CH]CC1 | 89.5